# Heats of reaction (computed, gas phase, 298.15 K, from a machine-learned potential, ±0.04 eV)

| reaction | reaction enthalpy (eV) |
| --- | --- |
| FC(F)(F)OC12CCCC1COCC2S + ClCl → FC(F)(F)OC12C(S)COCC1CCC2Cl + Cl | -1.061 |
| FC(F)(F)OC12CCCC1COCC2S + ClCl → FC(F)(F)OC12CCCC1COCC2(S)Cl + Cl | -1.006 |
| FC(F)(F)OC12CCSC1(C=Cc1nnno1)OCN2 + OO → O=S1CCC2(OC(F)(F)F)NCOC12C=Cc1nnno1 + O | -2.173 |
| FC(F)(F)OC12CCSC1(C=Cc1nnno1)OCN2 + Br → FC(F)(F)OC12CCSC1(CC(Br)c1nnno1)OCN2 | -0.505 |
| FC(F)(F)OC12CCSC1(C=Cc1nnno1)OCN2 + [H][H] → FC(F)(F)OC12CCSC1(CCc1nnno1)OCN2 | -1.263 |
| FC(F)(F)OC12CCSC1(C=Cc1nnno1)OCN2 + ClCl → FC(F)(F)OC12CC(Cl)SC1(C=Cc1nnno1)OCN2 + Cl | -1.234 |
| FC(F)(F)OC1CC(Br)C(C(F)(F)F)c2c1n[nH]c2OCN1CC1 + C → CC1c2c(n[nH]c2OCN2CC2)C(OC(F)(F)F)CC1Br + FC(F)F | 0.278 |
| FC(F)(F)OC1CC(Br)C(C(F)(F)F)c2c1n[nH]c2OCN1CC1 + ClCl → FC(F)(F)OC1c2n[nH]c(OCN3CC3)c2C(C(F)(F)F)C(Br)C1Cl + Cl | -1.050 |
| FC(F)(F)OC1CC(Br)C(C(F)(F)F)c2c1n[nH]c2OCN1CC1 → FC(F)(F)OC1C=CC(C(F)(F)F)c2c1n[nH]c2OCN1CC1 + Br | 0.692 |
| FC(F)(F)OC1CC(Br)C(C(F)(F)F)c2c1n[nH]c2OCN1CC1 + ClCl → FC(F)(F)OC1CC(Cl)(Br)C(C(F)(F)F)c2c1n[nH]c2OCN1CC1 + Cl | -0.937 |
| FC(F)(F)OC1CC(Br)N(C(F)(F)F)C1 → FC(F)(F)OC1C=CN(C(F)(F)F)C1 + Br | 0.666 |
| FC(F)(F)OC1CC(Br)N(C(F)(F)F)C1 + ClCl → FC(F)(F)OC1(Cl)CC(Br)N(C(F)(F)F)C1 + Cl | -1.064 |
| FC(F)(F)OC1CC(Br)N(C(F)(F)F)C1 + ClCl → FC(F)(F)OC1CN(C(F)(F)F)C(Cl)(Br)C1 + Cl | -0.949 |
| FC(F)(F)OC1CC(Br)N(C(F)(F)F)C1 + N → NC1CC(OC(F)(F)F)CN1C(F)(F)F + Br | 0.061 |